Computed conformers (isolated molecules, atoms numbered as in the SMILES, hydrogens last, ±0.1 kcal/mol):

CC(C)=C[C@@H]1CO1

{"conformer": "1", "shape": "C2-C4-C5-C6 -90°", "relative_energy_kcal_per_mol": 0.00}
{"conformer": "2", "shape": "C2-C4-C5-C6 130°", "relative_energy_kcal_per_mol": 0.21}

CC(C)=CC=O

{"conformer": "1", "shape": "C2-C4-C5-O6 -180°", "relative_energy_kcal_per_mol": 0.00}
{"conformer": "2", "shape": "C2-C4-C5-O6 12°", "relative_energy_kcal_per_mol": 1.22}

CC(C)=CCN

{"conformer": "1", "shape": "C2-C4-C5-N6 -115°; C4-C5-N6-H16 -62°", "relative_energy_kcal_per_mol": 0.00}
{"conformer": "2", "shape": "C2-C4-C5-N6 -122°; C4-C5-N6-H16 63°", "relative_energy_kcal_per_mol": 0.06}
{"conformer": "3", "shape": "C2-C4-C5-N6 -75°; C4-C5-N6-H16 -168°", "relative_energy_kcal_per_mol": 0.88}
{"conformer": "4", "shape": "C2-C4-C5-N6 119°; C4-C5-N6-H16 54°", "relative_energy_kcal_per_mol": 1.24}

CC(C)=CCO

{"conformer": "1", "shape": "C2-C4-C5-O6 117°; C4-C5-O6-H16 -52°", "relative_energy_kcal_per_mol": 0.00}
{"conformer": "2", "shape": "C2-C4-C5-O6 127°; C4-C5-O6-H16 170°", "relative_energy_kcal_per_mol": 1.19}

CC(C)=Cc1ccc(C(F)(F)F)cc1

{"conformer": "1", "shape": "C2-C4-C5-C6 44°; C7-C8-C9-F10 136°", "relative_energy_kcal_per_mol": 0.00}
{"conformer": "2", "shape": "C2-C4-C5-C6 139°; C7-C8-C9-F10 13°", "relative_energy_kcal_per_mol": 0.01}

C/C(C=O)=C/C(F)F

{"conformer": "1", "shape": "C1-C2-C3-O4 0°; C2-C5-C6-F7 -59°", "relative_energy_kcal_per_mol": 0.00}
{"conformer": "2", "shape": "C1-C2-C3-O4 -137°; C2-C5-C6-F7 -84°", "relative_energy_kcal_per_mol": 5.91}